Computed positions (bohr) and forces (hartree/bohr, ±0.00018), distorted molecules. Atoms in the order of the SMILES, hydrogens last

## Nc1ccc(-c2ccc(-c3ccncc3)s2)cc1

Energy above the relaxed shape: 0.3222 hartree

atom	x (bohr)	y (bohr)	z (bohr)	Fx (hartree/bohr)	Fy (hartree/bohr)	Fz (hartree/bohr)
N1	-11.508	-0.390	1.210	0.0904	-0.0758	0.1423
C2	-8.539	-0.527	1.147	-0.1628	-0.0248	-0.0234
C3	-7.411	-2.530	2.526	-0.1714	0.0685	0.0387
C4	-5.099	-2.440	2.237	0.2117	-0.0166	-0.0456
C5	-3.541	-1.096	0.317	-0.0996	0.0582	-0.0062
C6	-0.924	-1.208	0.077	0.0406	0.0084	0.0415
C7	0.538	-3.098	1.183	0.0643	0.0930	-0.0623
C8	3.163	-2.563	0.711	0.0858	0.0000	0.0093
C9	3.838	-0.106	-0.164	-0.0967	-0.0071	0.0092
C10	6.018	1.333	-0.722	0.0678	-0.0149	-0.0002
C11	8.172	0.171	0.438	0.1117	0.1055	-0.0666
C12	10.755	1.537	-0.423	-0.0528	0.0006	-0.0075
N13	10.688	3.762	-2.199	0.1783	-0.1339	0.1276
C14	8.762	4.358	-3.211	-0.1632	0.0127	0.0014
C15	6.339	3.418	-2.441	0.0584	-0.0641	0.0485
S16	0.913	1.625	-0.499	-0.0040	-0.0460	-0.0027
C17	-4.965	0.875	-1.079	-0.0638	-0.1397	0.1322
C18	-7.686	0.755	-0.867	0.0574	0.0716	-0.0309
H19	-12.179	0.077	-0.303	-0.0431	0.0285	-0.1052
H20	-12.143	-2.211	1.820	0.0077	0.0413	-0.0172
H21	-8.307	-3.123	4.386	0.0082	-0.0038	-0.0347
H22	-4.227	-3.711	3.458	0.0384	-0.0176	0.0172
H23	0.145	-4.895	1.437	-0.0344	-0.0819	0.0204
H24	5.030	-3.992	1.085	-0.0626	0.0363	-0.0094
H25	8.384	-1.161	1.885	-0.0087	-0.0194	0.0140
H26	12.780	0.891	0.225	-0.0481	0.0166	-0.0131
H27	8.981	6.061	-4.074	-0.0121	0.0454	-0.0454
H28	4.775	3.751	-3.359	-0.0808	0.0327	-0.0517
H29	-4.430	1.648	-2.571	0.0673	0.0747	-0.1242
H30	-8.737	2.290	-2.234	0.0162	-0.0482	0.0440

## C=C[C@@H](N)O/C=C/CF

Energy above the relaxed shape: 0.1643 hartree

atom	x (bohr)	y (bohr)	z (bohr)	Fx (hartree/bohr)	Fy (hartree/bohr)	Fz (hartree/bohr)
C1	0.560	3.282	5.776	0.0900	-0.1705	0.1034
C2	0.635	1.077	4.489	0.0410	-0.0360	0.0527
C3	-0.146	0.621	1.869	0.0087	0.0123	-0.0704
N4	0.239	2.953	0.429	0.0258	-0.0320	0.1252
O5	1.742	-1.176	0.704	0.0086	-0.0172	-0.0072
C6	1.456	-2.080	-1.823	-0.2129	0.1602	0.1273
C7	-0.776	-1.761	-3.014	-0.0503	-0.0095	0.0146
C8	-1.308	-3.319	-5.269	0.1200	0.1114	-0.0267
F9	-1.586	-1.297	-7.177	-0.0098	-0.0171	-0.0035
H10	1.476	3.415	7.799	-0.0229	-0.0047	-0.0464
H11	-0.068	4.711	5.046	-0.0734	0.1607	-0.0760
H12	1.734	-0.610	5.435	-0.0292	0.0328	-0.0200
H13	-2.130	-0.331	1.543	0.0371	0.0245	0.0095
H14	-0.659	3.005	-1.021	-0.0555	0.0187	-0.1087
H15	1.462	4.266	1.061	-0.0062	-0.0071	-0.0070
H16	2.736	-3.102	-2.274	0.1638	-0.1248	-0.0615
H17	-2.819	-0.801	-2.379	0.0697	-0.0175	-0.0059
H18	0.568	-4.048	-5.902	-0.0299	-0.0237	0.0038
H19	-3.005	-4.050	-5.143	-0.0747	-0.0605	-0.0033